Bond dissociation enthalpies (calculated, isolated molecules, 298.15 K, machine-learned potential, ±2 kJ/mol):

**C=Cc1cc(C(C)C)nc(N)n1**

bond,radicals formed,bond dissociation enthalpy (kJ/mol)
C-H,C=Cc1[c]c(C(C)C)nc(N)n1 + [H],482.6
C-C,[CH]=C + CC(C)c1c[c]nc(N)n1,469.2
C-H,[CH]=Cc1cc(C(C)C)nc(N)n1 + [H],467.1
C-N,C=Cc1cc(C(C)C)n[c]n1 + [NH2],461.7
C-H,C=[C]c1cc(C(C)C)nc(N)n1 + [H],448.5
N-H,C=Cc1cc(C(C)C)nc([NH])n1 + [H],434.9
C-H,[CH2]C(C)c1cc(C=C)nc(N)n1 + [H],427.5
C-C,C=Cc1c[c]nc(N)n1 + C[CH]C,410.7
C-H,C=Cc1cc([C](C)C)nc(N)n1 + [H],364.4
C-C,C=Cc1cc([CH]C)nc(N)n1 + [CH3],329.9

**C=Cc1cc(C=C)nc(C(=O)OC)n1**

bond,radicals formed,bond dissociation enthalpy (kJ/mol)
C-H,C=Cc1[c]c(C=C)nc(C(=O)OC)n1 + [H],478.0
C-C,[CH]=C + C=Cc1c[c]nc(C(=O)OC)n1,473.2
C-H,[CH]=Cc1cc(C=C)nc(C(=O)OC)n1 + [H],467.8
C-H,C=[C]c1cc(C=C)nc(C(=O)OC)n1 + [H],465.6
C-H,[CH2]OC(=O)c1nc(C=C)cc(C=C)n1 + [H],414.3
C-O,C=Cc1cc(C=C)nc([C]=O)n1 + C[O],412.5
C-C,C=Cc1cc(C=C)n[c]n1 + CO[C]=O,408.0
C-O,C=Cc1cc(C=C)nc(C([O])=O)n1 + [CH3],359.0

**C=Cc1cc(CC)nc(O)n1**

bond,radicals formed,bond dissociation enthalpy (kJ/mol)
C-O,C=Cc1cc(CC)n[c]n1 + [OH],492.0
C-H,C=Cc1[c]c(CC)nc(O)n1 + [H],483.3
C-C,[CH]=C + CCc1c[c]nc(O)n1,473.0
C-H,[CH]=Cc1cc(CC)nc(O)n1 + [H],467.7
C-H,C=[C]c1cc(CC)nc(O)n1 + [H],465.6
O-H,C=Cc1cc(CC)nc([O])n1 + [H],434.0
C-H,[CH2]Cc1cc(C=C)nc(O)n1 + [H],426.7
C-C,C=Cc1c[c]nc(O)n1 + [CH2]C,419.0
C-H,C=Cc1cc([CH]C)nc(O)n1 + [H],369.3
C-C,[CH2]c1cc(C=C)nc(O)n1 + [CH3],335.8

**C=Cc1cc(CO)nc(C2CC2)n1**

bond,radicals formed,bond dissociation enthalpy (kJ/mol)
C-H,C=Cc1[c]c(CO)nc(C2CC2)n1 + [H],480.2
C-C,C=Cc1cc(CO)n[c]n1 + [CH]1CC1,476.8
C-H,[CH]=Cc1cc(CO)nc(C2CC2)n1 + [H],473.3
C-C,[CH]=C + OCc1c[c]nc(C2CC2)n1,472.2
C-H,C=Cc1cc(CO)nc(C2[CH]C2)n1 + [H],460.8
C-H,C=[C]c1cc(CO)nc(C2CC2)n1 + [H],448.9
O-H,C=Cc1cc(C[O])nc(C2CC2)n1 + [H],446.0
C-H,C=Cc1cc(CO)nc([C]2CC2)n1 + [H],432.1
C-C,C=Cc1c[c]nc(C2CC2)n1 + [CH2]O,408.3
C-O,[CH2]c1cc(C=C)nc(C2CC2)n1 + [OH],361.6
C-H,C=Cc1cc([CH]O)nc(C2CC2)n1 + [H],331.0